**Computed enthalpies of isomers (isolated molecules, 298.15 K)**

**C5H6N4O (±0.5 kcal/mol)**

isomer	ΔH relative to the lowest isomer listed (kcal/mol)
NC(=O)c1ccnc(N)n1	0.0
NC(=O)c1cnc(N)nc1	3.7
NC(=O)c1nccc(N)n1	4.8
NC(=O)c1cnc(N)cn1	8.3
NC(=O)c1ncc(N)cn1	15.1
NC(=O)c1ccc(N)nn1	25.1
N#CC[C@@](N)(C#N)C(N)=O	27.5
N#CCNC(=O)NCC#N	31.0
N#CC(N)(C#N)CC(N)=O	32.6
N#CCNC(=O)[C@@H](N)C#N	37.1
CC(=O)Nc1ccnnn1	54.8
CN(CC#N)c1cnon1	96.9

**C10H11F2N7O4 (±0.3 kcal/mol)**

isomer	ΔH relative to the lowest isomer listed (kcal/mol)
CN[C@@](C#N)(OC(=O)c1nc([C@H](N)/C=N/O)nn1C=O)C(F)F	0.0
CN[C@@](C#N)(OC(=O)c1nc([C@H](N)/C=N\O)nn1C=O)C(F)F	0.6
CN[C@@](C#N)(OC(=O)c1nc([C@@H](N)/C=N/O)nn1C=O)C(F)F	1.1
CN[C@@](C#N)(OC(=O)c1nc([C@@H](N)/C=N\O)nn1C=O)C(F)F	1.4

**C14H20N2O2S (±0.3 kcal/mol)**

isomer	ΔH relative to the lowest isomer listed (kcal/mol)
c1[nH]nc2c1OCO[C@@H]2CCC[C@@H]1CS[C@@H]2CC[C@H]12	0.0
c1[nH]nc2c1OCO[C@@H]2CCC[C@@H]1CS[C@H]2CC[C@@H]12	0.4
c1[nH]nc2c1OCO[C@@H]2CCC[C@@H]1CS[C@H]2CC[C@H]12	18.1

**C15H30N4O2 (±0.3 kcal/mol)**

isomer	ΔH relative to the lowest isomer listed (kcal/mol)
CN[C@@H]1C[C@@H]2O[C@@H](CC[C@H]3CNC[C@H](NO)C3)CC[C@@H]2N1	0.0
CN[C@@H]1C[C@H]2O[C@H](CC[C@H]3CNC[C@@H](NO)C3)CC[C@@H]2N1	5.8
CN[C@@H]1C[C@@H]2O[C@@H](CC[C@H]3CNC[C@H](NO)C3)CC[C@H]2N1	8.5

**C5H8FNO (±0.18 kcal/mol)**

isomer	ΔH relative to the lowest isomer listed (kcal/mol)
CC(=O)[C@@H]1N[C@H]1CF	0.0
CC(=O)[C@@H]1N[C@@H]1CF	1.9

**C6H10N4OS3 (±0.2 kcal/mol)**

isomer	ΔH relative to the lowest isomer listed (kcal/mol)
O[C@@H](CSc1nnsn1)[C@@H]1CNCS1	0.0
O[C@@H](CSc1nnsn1)[C@H]1CNCS1	0.5

**C10H13OP (±0.2 kcal/mol)**

isomer	ΔH relative to the lowest isomer listed (kcal/mol)
C=C(/C=C/P(C)C)c1ccco1	0.0
C=C(/C=C\P(C)C)c1ccco1	2.0

**C13H17NO (±0.2 kcal/mol)**

isomer	ΔH relative to the lowest isomer listed (kcal/mol)
Cc1ccc(C/C(=N\O)C2CCC2)cc1	0.0
Cc1ccc(C/C(=N/O)C2CCC2)cc1	0.4